Calculated geometry (isolated molecules, Å, at the energy minimum):

23
C9H10BrNO2
H -2.13 0.12 -1.00
H 0.57 -3.62 -0.16
H 1.45 1.10 -1.31
C -0.05 -0.34 -0.79
H -1.30 -2.01 -0.28
C -0.28 -1.68 -0.47
C -1.19 0.64 -0.80
C 1.26 0.07 -1.05
H -2.25 1.95 0.54
C 2.07 -2.17 -0.66
H -0.68 -0.25 1.57
C -0.21 2.43 0.72
Br -2.99 -0.36 1.92
O 0.23 3.07 -0.20
H -0.29 1.96 2.52
H 2.88 -2.87 -0.61
O 0.20 2.60 1.98
H 3.32 -0.51 -1.19
H -1.05 1.39 -1.58
N -1.33 0.52 1.73
C -1.32 1.38 0.53
C 2.31 -0.84 -0.99
C 0.77 -2.59 -0.40

Structure: O=C(O)[C@@H](Cc1ccccc1)NBr

15
C6H6ClFS
C 1.16 -0.65 -0.25
H -2.34 0.00 0.66
H 1.54 -1.21 0.60
C -0.40 0.86 1.13
C 0.26 0.37 -0.11
S -0.14 1.03 -1.65
Cl -2.46 0.72 2.88
H 2.24 -1.65 -1.91
C 1.53 -0.89 -1.60
C 0.90 -0.05 -2.47
C -1.62 0.04 1.47
F -1.26 -1.24 1.77
H 0.29 0.80 1.98
H 1.00 -0.01 -3.54
H -0.70 1.90 1.03

Structure: F[C@@H](Cl)Cc1cccs1

19
C8H8N2O
N 2.64 0.25 0.70
N -0.36 -3.83 -2.50
H -0.47 -0.08 2.20
H 0.23 -0.74 -2.44
H -1.41 -1.07 -0.59
C 1.51 0.27 0.45
C -0.74 0.61 1.40
H -0.16 -1.85 0.38
C -0.49 1.99 1.82
H -0.03 4.14 2.35
H 1.49 -1.50 -1.48
C 0.06 0.27 0.13
C -0.01 -2.79 -2.15
H -0.08 2.08 -0.55
H -1.80 0.48 1.17
C -0.34 -1.10 -0.39
C -0.24 3.14 2.08
O -0.21 1.20 -0.90
C 0.41 -1.48 -1.67

Structure: C#CC[C@@](O)(C#N)CCC#N

20
C8H8O4
O -0.80 0.52 3.22
C -2.04 -0.76 0.84
C -0.18 0.02 2.34
H 0.89 1.80 -3.40
O 1.66 -0.25 -2.05
H 0.52 -1.67 -0.46
H 2.11 -1.44 1.36
C -0.66 -0.95 1.26
H -0.55 -1.95 1.69
O 1.16 0.20 2.18
H -0.74 1.62 -2.71
C 0.32 1.71 -2.49
C -3.18 -0.61 0.50
C 1.64 -0.52 1.03
C 0.40 -0.80 0.18
H -4.19 -0.48 0.20
H 0.45 2.60 -1.87
C 0.78 0.50 -1.73
O 0.06 0.34 -0.60
H 2.36 0.10 0.52

Structure: C#C[C@@H]1C(=O)OC[C@@H]1OC(C)=O

30
C12H15NO2
H -0.77 0.08 -1.64
H 0.87 -2.10 0.85
H 3.21 -0.50 -1.78
H 2.73 3.32 0.60
H -0.51 -4.13 0.63
H 1.75 2.46 1.80
C -0.80 -0.75 0.91
O 1.25 2.22 -0.21
C 0.68 0.94 -0.30
H 2.94 1.57 0.81
N -2.32 2.67 -0.77
C -2.19 -0.66 0.87
H -4.05 -1.71 0.71
C -1.44 1.97 -1.06
C -0.36 1.07 -1.42
H 2.71 1.20 -1.90
C -2.37 -3.05 0.65
C 0.05 0.49 1.02
H 0.87 0.31 1.72
H 0.13 1.46 -2.31
C 2.36 0.17 -1.82
H 1.75 -0.08 -2.69
C -0.20 -2.02 0.82
H -2.66 0.31 0.94
H -0.55 1.31 1.40
C -2.97 -1.80 0.74
O 1.64 -0.04 -0.61
C -0.99 -3.16 0.69
H -2.98 -3.94 0.55
C 2.22 2.39 0.82

Structure: COC(CC#N)(Cc1ccccc1)OC